# Computed deprotonation enthalpies of COc1c[nH]c2cc(CO)ccc12 (gas phase, 298.15 K, from a machine-learned potential, ±0.02 eV)

| ion formed | atom | deprotonation enthalpy (eV) |
| --- | --- | --- |
| COc1c[n-]c2cc(CO)ccc12 | N | 14.995 |
| COc1c[nH]c2cc(C[O-])ccc12 | O | 16.025 |